Deprotonation enthalpies (calculated, gas phase, 298.15 K, machine-learned potential, ±1.8 kJ/mol)

**O=CCCCCBr**

ion formed: atom | deprotonation enthalpy (kJ/mol)
O=C[CH-]CCCBr: C | 1487

**carboxymethylcyclopentane, O=C(O)CC1CCCC1**

O=C([O-])CC1CCCC1: O | 1444
O=C(O)[CH-]C1CCCC1: C | 1540

**[C-]#[N+]CCC(=O)O**

[C-]#[N+]CCC(=O)[O-]: O | 1396
[C-]#[N+]C[CH-]C(=O)O: C | 1482

**NC=CCO**

[NH-]C=CCO: N | 1532
NC=CC[O-]: O | 1550

**O=CCC(=S)CF**

O=C[CH-]C(=S)CF: C | 1349

**CC#CC(CS)CC=O**

CC#CC(C[S-])CC=O: S | 1442
CC#CC([CH-]C=O)CS: C | 1495

**CONC(=O)O**

CONC(=O)[O-]: O | 1417
CO[N-]C(=O)O: N | 1456